Distorted molecules: calculated positions (Å) and forces (eV/Å, ±0.009); atoms in the order of the SMILES, hydrogens last

## CC(=O)C/C(=N\O)S(C)(=O)=O

Energy above the relaxed shape: 0.286 eV

atom x y z Fx Fy Fz
C1 -2.781 0.914 -0.256 -1.149 -0.352 0.815
C2 -1.543 0.239 0.210 0.473 -0.338 -0.435
O3 -1.477 -0.961 0.346 0.084 -0.048 0.195
C4 -0.329 1.129 0.433 0.213 -0.340 0.026
C5 0.956 0.360 0.452 0.286 -0.380 -0.676
N6 1.700 0.002 1.433 -0.466 0.194 -1.390
O7 1.193 0.464 2.604 0.553 -0.099 1.686
S8 1.501 -0.249 -1.159 -2.882 -1.657 1.042
C9 1.393 -2.004 -0.985 1.133 0.277 0.747
O10 2.791 0.145 -1.442 3.792 0.912 -0.250
O11 0.490 0.118 -2.073 -1.546 0.737 -0.860
H12 -3.023 1.786 0.362 0.112 -0.068 -0.231
H13 -2.666 1.210 -1.276 0.237 0.386 -0.641
H14 -3.621 0.200 -0.217 0.417 0.317 0.077
H15 -0.304 1.920 -0.308 0.052 -0.006 -0.280
H16 -0.461 1.605 1.377 -0.098 0.411 0.869
H17 1.866 0.160 3.244 -0.644 0.309 -0.308
H18 0.387 -2.294 -0.683 0.200 0.084 0.032
H19 1.677 -2.394 -1.958 -0.074 -0.065 -0.052
H20 2.184 -2.236 -0.241 -0.695 -0.275 -0.366

## CP(C)c1ccc(-c2ccccc2)[nH]1

Energy above the relaxed shape: 4.718 eV

atom x y z Fx Fy Fz
C1 -2.116 -2.627 2.369 -2.365 -2.750 -0.732
P2 -2.433 -1.755 0.704 -0.085 -2.968 1.245
C3 -3.976 -0.990 1.150 -0.396 3.963 2.781
C4 -1.173 -0.591 0.890 1.028 1.729 -2.692
C5 -0.843 0.540 1.665 -5.403 -4.789 2.313
C6 0.132 1.190 1.118 4.386 3.380 -1.644
C7 0.436 0.551 -0.085 3.393 2.201 -2.415
C8 1.545 0.923 -1.060 0.219 -3.370 -1.371
C9 2.119 2.151 -1.142 -3.223 2.759 4.277
C10 3.088 2.413 -2.038 1.304 5.081 0.015
C11 3.548 1.472 -2.854 5.678 4.958 -3.808
C12 3.157 0.245 -2.774 1.010 -6.756 -4.240
C13 2.163 -0.128 -2.039 -6.220 0.344 7.852
N14 -0.375 -0.462 -0.334 -1.545 6.171 10.647
H15 -2.973 -3.492 2.584 2.080 2.373 -0.446
H16 -1.167 -3.127 2.477 0.404 -0.425 -0.788
H17 -2.052 -1.943 3.169 -0.686 1.099 0.948
H18 -4.324 -0.254 0.427 0.474 0.150 -0.420
H19 -4.867 -1.574 1.263 -0.010 -0.998 0.443
H20 -3.830 -0.265 2.172 -0.534 -2.126 -2.450
H21 -1.466 0.641 2.552 0.699 0.616 0.050
H22 0.655 2.049 1.583 -0.308 -0.715 -0.795
H23 1.688 3.023 -0.348 1.348 -2.331 -2.432
H24 3.471 3.511 -2.120 -0.594 -2.221 0.149
H25 4.424 1.804 -3.594 -2.093 -0.968 1.565
H26 3.464 -0.591 -3.477 0.475 1.358 0.782
H27 1.807 -1.132 -1.667 0.759 0.740 -1.559
H28 -0.364 -1.054 -0.971 0.207 -6.503 -7.274

## C=CO[C@H](C)/C=C/C(N)=O

Energy above the relaxed shape: 3.626 eV

atom x y z Fx Fy Fz
C1 2.063 -0.931 -1.423 3.768 2.364 -1.928
C2 1.390 0.171 -1.746 6.960 2.492 -3.366
O3 0.165 0.493 -1.765 -3.038 1.406 0.853
C4 -0.741 -0.393 -1.170 -0.694 -2.076 0.763
C5 -2.149 0.065 -1.677 0.696 -2.393 3.192
C6 -0.711 -0.460 0.435 0.325 0.165 -2.656
C7 0.075 0.415 1.170 -6.494 -6.171 0.664
C8 -0.169 0.169 2.604 5.548 4.752 -1.094
N9 0.663 1.121 3.378 -6.766 -10.012 2.507
O10 -0.712 -0.789 2.988 -1.870 -1.943 2.447
H11 3.203 -1.104 -1.528 -2.175 1.030 -0.195
H12 1.685 -1.563 -0.794 -2.498 -4.002 3.181
H13 2.092 1.060 -2.338 -2.210 -2.464 1.625
H14 -0.456 -1.433 -1.599 -0.688 1.300 0.853
H15 -2.886 -0.698 -1.179 0.985 1.785 -1.075
H16 -2.131 -0.042 -2.723 -0.381 0.276 -1.197
H17 -2.216 1.069 -1.267 -0.706 0.074 -0.413
H18 -1.418 -1.338 0.764 1.615 2.227 0.049
H19 0.701 1.011 0.726 3.245 3.484 -1.990
H20 0.488 0.841 4.319 0.871 1.231 0.828
H21 1.049 1.804 2.971 3.506 6.471 -3.051

## CC(C)(C)[C@](O)(C#N)CCl

Energy above the relaxed shape: 5.065 eV

atom x y z Fx Fy Fz
C1 1.592 -0.327 0.203 7.215 -5.164 -0.954
C2 0.439 0.363 -0.120 -1.892 2.125 3.920
C3 0.669 1.251 -1.259 -1.963 7.563 2.706
C4 0.131 1.107 1.303 -2.602 4.667 -6.979
C5 -0.716 -0.512 -0.289 4.658 -4.778 -2.213
O6 -0.131 -1.219 -1.661 -5.428 -2.249 1.384
C7 -1.820 0.223 -0.565 -10.941 4.308 -3.066
N8 -2.914 0.745 -0.865 6.774 -3.020 1.925
C9 -0.871 -1.635 0.772 -7.703 4.370 -3.634
Cl10 -2.044 -2.810 0.139 0.103 -0.445 -0.023
H11 1.637 -0.975 1.083 -0.752 -0.049 -0.054
H12 2.438 0.305 0.437 0.042 0.749 -0.158
H13 2.087 -1.034 -0.664 -1.484 1.622 1.770
H14 1.465 2.080 -0.959 -1.070 -2.078 -0.816
H15 -0.300 2.072 -1.343 2.269 -2.493 -0.147
H16 0.827 0.805 -2.155 0.622 -1.224 -2.458
H17 -0.875 1.688 0.947 1.702 -1.173 1.414
H18 0.779 1.988 1.237 0.477 -0.617 1.427
H19 -0.120 0.517 2.086 0.194 -1.482 2.504
H20 -0.948 -1.932 -1.846 3.201 2.577 0.469
H21 -1.393 -1.214 1.592 -0.460 0.535 0.913
H22 -0.103 -2.047 1.099 7.038 -3.746 2.069